**Calculated imine formation with methylamine with CN by substituent (gas phase, 298.15 K, ±0.6 kcal/mol)**

substituent,molecule,product,reaction enthalpy (kcal/mol)
H,CC(=O)COS(=O)(=O)O,CN=C(C)COS(=O)(=O)O + O,-5.6
amino,NCC(=O)COS(=O)(=O)O,CN=C(CN)COS(=O)(=O)O + O,-4.3
methyl,CCC(=O)COS(=O)(=O)O,CCC(COS(=O)(=O)O)=NC + O,-4.2
carbamoyl,NC(=O)CC(=O)COS(=O)(=O)O,CN=C(COS(=O)(=O)O)CC(N)=O + O,-2.8
aminomethyl,NCCC(=O)COS(=O)(=O)O,CN=C(CCN)COS(=O)(=O)O + O,-2.3